**Bond dissociation enthalpy by substituent (computed, isolated molecules, 298.15 K, machine-learned potential, ±0.5 kcal/mol)**

substituent: molecule, product, bond dissociation enthalpy (kcal/mol)
- methoxycarbonyl: CCC(O)CC(=O)OC, CC[C](O)CC(=O)OC + [H], 93.2
- carbamoyl: CCC(O)CC(N)=O, CC[C](O)CC(N)=O + [H], 93.4
- chloro: CCC(O)CCl, CC[C](O)CCl + [H], 93.4
- ethyl: CCCC(O)CC, CCC[C](O)CC + [H], 94.5
- methoxy: CCC(O)COC, CC[C](O)COC + [H], 94.6